Calculated positions (Å) and forces (kcal/mol/Å, ±0.2), a distorted molecule. Atoms in the order of the SMILES, hydrogens last

# CC[C@](O)(OC)C(C)=O

Energy above the relaxed shape: 8.0 kcal/mol

atom	x (Å)	y (Å)	z (Å)	Fx (kcal/mol/Å)	Fy (kcal/mol/Å)	Fz (kcal/mol/Å)
C1	0.285	1.434	1.945	22.0	-12.2	48.3
C2	1.000	0.916	0.730	15.7	-11.9	10.5
C3	0.343	-0.358	0.200	69.1	-11.9	16.5
O4	0.481	-1.409	1.146	-32.0	7.0	-13.1
O5	1.083	-0.639	-0.986	-3.7	-4.8	-1.3
C6	0.765	-1.887	-1.579	-28.2	-16.0	17.3
C7	-1.052	-0.158	-0.153	-83.9	-31.6	3.1
C8	-1.439	0.888	-1.119	3.5	16.7	-38.0
O9	-1.914	-0.925	0.302	23.8	18.1	-7.0
H10	0.801	2.296	2.410	-8.0	-7.6	-10.7
H11	-0.735	1.669	1.788	-23.3	12.7	-9.8
H12	0.248	0.653	2.752	5.3	12.3	-18.0
H13	2.044	0.629	1.002	-17.5	4.9	-7.7
H14	1.045	1.667	-0.055	0.3	-1.9	-3.1
H15	-0.432	-1.809	1.210	27.0	12.8	-1.8
H16	-0.322	-1.953	-1.842	15.8	2.8	2.4
H17	1.333	-1.989	-2.485	8.4	1.2	-4.7
H18	0.964	-2.724	-0.874	1.7	12.9	-12.7
H19	-2.477	0.791	-1.490	14.0	-4.5	11.4
H20	-0.748	0.850	-1.998	-10.8	0.7	15.4
H21	-1.319	1.886	-0.699	1.0	0.0	2.9

Bond to hydrogen, length, relaxed length, force on H away from its neighbour:
C1–H10 1.107 1.088 -14.1
C1–H11 1.058 1.091 26.7
C1–H12 1.124 1.088 -21.7
C2–H13 1.116 1.090 -19.5
C2–H14 1.087 1.090 0.9
O4–H15 0.999 0.969 -29.9
C6–H16 1.120 1.094 -16.1
C6–H17 1.074 1.086 8.3
C6–H18 1.112 1.088 -17.5
C8–H19 1.107 1.085 -16.6
C8–H20 1.119 1.088 -18.8
C8–H21 1.089 1.091 1.2